Calculated enthalpies of isomers of C15H13N (isolated molecules, 298.15 K, machine-learned potential, ±1.1 kJ/mol)

| isomer | relative enthalpy (kJ/mol) |
| --- | --- |
| C=C(/C=C\c1ccncc1)c1ccccc1 | 14 |
| C=C(/C=C/c1ccncc1)c1ccccc1 | 0 |